# Calculated reaction thermochemistry (gas phase, 298.15 K, from a machine-learned potential, ±3 kJ/mol)

{"reaction": "O=C(CF)c1cccc(CO)c1 + methylamine, CN -> CN=C(CF)c1cccc(CO)c1 + water, O", "type": "imine formation with methylamine", "delta_h_kj_per_mol": -4, "gibbs_energy_of_reaction_kj_per_mol": 1}
{"reaction": "O=C(CF)c1cccc(CO)c1 -> O=Cc1cccc(C(=O)CF)c1 + hydrogen, [H][H]", "type": "loss of hydrogen from the alcohol", "delta_h_kj_per_mol": 60, "gibbs_energy_of_reaction_kj_per_mol": 25}
{"reaction": "O=C(CF)c1cccc(CO)c1 + chlorine, ClCl -> O=C(CF)c1cc(CO)ccc1Cl + hydrogen chloride, Cl", "type": "chlorination of the aromatic ring", "delta_h_kj_per_mol": -108, "gibbs_energy_of_reaction_kj_per_mol": -105}
{"reaction": "O=C(CF)c1cccc(CO)c1 + methane, C -> Cc1cccc(CO)c1 + O=CCF", "type": "exchange of groups with methane", "delta_h_kj_per_mol": 38, "gibbs_energy_of_reaction_kj_per_mol": 24}
{"reaction": "O=C(CF)c1cccc(CO)c1 + nitric acid, O[N+](=O)[O-] -> O=C(CF)c1ccc([N+](=O)[O-])c(CO)c1 + water, O", "type": "nitration of the aromatic ring with nitric acid", "delta_h_kj_per_mol": -118, "gibbs_energy_of_reaction_kj_per_mol": -109}
{"reaction": "O=C(CF)c1cccc(CO)c1 + methane, C -> CCF + O=Cc1cccc(CO)c1", "type": "exchange of groups with methane", "delta_h_kj_per_mol": 11, "gibbs_energy_of_reaction_kj_per_mol": 2}
{"reaction": "O=C(CF)c1cccc(CO)c1 + hydrogen, [H][H] -> OCc1cccc(C(O)CF)c1", "type": "hydrogenation of the C=O bond", "delta_h_kj_per_mol": -74, "gibbs_energy_of_reaction_kj_per_mol": -36}
{"reaction": "O=C(CF)c1cccc(CO)c1 + nitric acid, O[N+](=O)[O-] -> O=C(CF)c1cc(CO)cc([N+](=O)[O-])c1 + water, O", "type": "nitration of the aromatic ring with nitric acid", "delta_h_kj_per_mol": -121, "gibbs_energy_of_reaction_kj_per_mol": -115}